**Electron affinities of radicals (calculated, gas phase, 298.15 K, ±2 kJ/mol)**

radical: anion; electron affinity (kJ/mol)
[NH]c1ccc(C(C[SiH3])N=O)cc1: [NH-]c1ccc(C(C[SiH3])N=O)cc1; 203.4